Tautomeric equilibria, computed (gas phase, 298.15 K, ±1.5 kJ/mol)

| tautomer A | tautomer B | ΔH (A to B) (kJ/mol) | ΔG (A to B) (kJ/mol) | B at equilibrium (%) |
| --- | --- | --- | --- | --- |
| CN(C)C(S)=CCN | CN(C)C(=S)CCN | -70 | -70 | >99 |
| N=CC=CC(=N)O | N=CC=CC(N)=O | -46 | -51 | >99 |
| C=C(O)OC(CO)CO | CC(=O)OC(CO)CO | -105 | -112 | >99 |
| C=C(O)OCC#CC | CC#CCOC(C)=O | -108 | -111 | >99 |